Conformers, calculated (isolated molecules, atoms numbered as in the SMILES, hydrogens last, machine-learned potential, ±0.4 kJ/mol)

**CN(C)C=C=CCCO**

conformer: shape | ΔE (kJ/mol)
- 1: C1-N2-C4-C5 147°; C5-C6-C7-C8 5°; C6-C7-C8-O9 -67°; C7-C8-O9-H22 81° | 0.00
- 2: C1-N2-C4-C5 8°; C5-C6-C7-C8 -2°; C6-C7-C8-O9 68°; C7-C8-O9-H22 -68° | 1.97
- 3: C1-N2-C4-C5 -139°; C5-C6-C7-C8 -91°; C6-C7-C8-O9 -59°; C7-C8-O9-H22 66° | 8.59
- 4: C1-N2-C4-C5 -7°; C5-C6-C7-C8 -106°; C6-C7-C8-O9 -175°; C7-C8-O9-H22 -62° | 8.81
- 5: C1-N2-C4-C5 139°; C5-C6-C7-C8 -116°; C6-C7-C8-O9 -62°; C7-C8-O9-H22 177° | 8.95

**C=C(C)CC(=O)/C=C(\O)c1cccs1**

- 1: C1-C2-C4-C5 118°; C2-C4-C5-O6 124°; C4-C5-C7-C8 -179°; C7-C8-O9-H23 0°; C7-C8-C10-C11 179°; hydrogen bond O9-H···O6 1.63 Å | 0.00
- 2: C1-C2-C4-C5 -118°; C2-C4-C5-O6 -116°; C4-C5-C7-C8 -180°; C7-C8-O9-H23 0°; C7-C8-C10-C11 0°; hydrogen bond O9-H···O6 1.62 Å | 1.37
- 3: C1-C2-C4-C5 111°; C2-C4-C5-O6 -3°; C4-C5-C7-C8 178°; C7-C8-O9-H23 0°; C7-C8-C10-C11 177°; hydrogen bond O9-H···O6 1.64 Å | 3.92

**O=C(OC/N=N/[C@@H]1COCN1/C=N/O)c1nc2ccccc2[nH]1**

- 1: O1-C2-O3-C4 9°; C2-O3-C4-N5 58°; O3-C4-N5-N6 -157°; N5-N6-C7-C8 97°; C10-N11-C12-N13 15°; hydrogen bond N23-H···O14 2.10 Å | 0.00
- 2: O1-C2-O3-C4 5°; C2-O3-C4-N5 77°; O3-C4-N5-N6 -7°; N5-N6-C7-C8 98°; C10-N11-C12-N13 -164° | 7.85
- 3: O1-C2-O3-C4 2°; C2-O3-C4-N5 74°; O3-C4-N5-N6 -174°; N5-N6-C7-C8 -136°; C10-N11-C12-N13 -13° | 9.82
- 4: O1-C2-O3-C4 9°; C2-O3-C4-N5 78°; O3-C4-N5-N6 -8°; N5-N6-C7-C8 99°; C10-N11-C12-N13 12° | 10.04
- 5: O1-C2-O3-C4 -4°; C2-O3-C4-N5 -81°; O3-C4-N5-N6 -149°; N5-N6-C7-C8 -121°; C10-N11-C12-N13 -22° | 13.22

**O=C(OC/N=N/[C@@H]1COCN1/C=N\O)c1nc2ccccc2[nH]1**

- 1: O1-C2-O3-C4 14°; C2-O3-C4-N5 67°; O3-C4-N5-N6 1°; N5-N6-C7-C8 -107°; C10-N11-C12-N13 14° | 0.00
- 2: O1-C2-O3-C4 14°; C2-O3-C4-N5 65°; O3-C4-N5-N6 3°; N5-N6-C7-C8 -107°; C10-N11-C12-N13 30° | 4.11
- 3: O1-C2-O3-C4 8°; C2-O3-C4-N5 73°; O3-C4-N5-N6 -146°; N5-N6-C7-C8 99°; C10-N11-C12-N13 -171°; hydrogen bond O14-H···O1 2.20 Å | 5.25
- 4: O1-C2-O3-C4 8°; C2-O3-C4-N5 70°; O3-C4-N5-N6 0°; N5-N6-C7-C8 -113°; C10-N11-C12-N13 36° | 5.77
- 5: O1-C2-O3-C4 -6°; C2-O3-C4-N5 -77°; O3-C4-N5-N6 6°; N5-N6-C7-C8 103°; C10-N11-C12-N13 28° | 5.95

**CS(=O)(=O)c1nccc([C@@H]2CO2)n1**

- 1: C1-S2-C5-N6 9°; C8-C9-C10-C11 56° | 0.00
- 2: C1-S2-C5-N6 -6°; C8-C9-C10-C11 56° | 0.06
- 3: C1-S2-C5-N6 -176°; C8-C9-C10-C11 56° | 2.45
- 4: C1-S2-C5-N6 176°; C8-C9-C10-C11 -71° | 21.94

**SC/C=C\c1cccc(S)c1**

- 1: H12-S1-C2-C3 -44°; S1-C2-C3-C4 107°; C3-C4-C5-C6 145°; C8-C9-S10-H20 -172° | 0.00
- 2: H12-S1-C2-C3 171°; S1-C2-C3-C4 103°; C3-C4-C5-C6 142°; C8-C9-S10-H20 179° | 0.19
- 3: H12-S1-C2-C3 50°; S1-C2-C3-C4 102°; C3-C4-C5-C6 140°; C8-C9-S10-H20 180° | 0.93
- 4: H12-S1-C2-C3 50°; S1-C2-C3-C4 -111°; C3-C4-C5-C6 -143°; C8-C9-S10-H20 -7° | 1.13
- 5: H12-S1-C2-C3 53°; S1-C2-C3-C4 103°; C3-C4-C5-C6 -41°; C8-C9-S10-H20 -6° | 2.67